Tautomers (calculated, gas phase, 298.15 K, ±0.3 to 0.8 kcal/mol)

| tautomer A | tautomer B | ΔH (A to B) (kcal/mol) | ΔG (A to B) (kcal/mol) |
| --- | --- | --- | --- |
| C#CC1=NC(=C(O)OC)C=C1 | C#Cc1ccc(C(=O)OC)[nH]1 | -26.2 | -26.4 |
| C#CC1=NC(C(=O)OC)C=C1 | C#Cc1ccc(C(=O)OC)[nH]1 | -24.9 | -24.6 |
| C=C(O)OC1C=C1 | CC(=O)OC1C=C1 | -24.8 | -25.6 |
| CC#CC=NC(O)=CS(C)=O | CC#CC=NC(=O)CS(C)=O | -5.5 | -6.1 |
| COCC(C(O)=NCS)[N+](=O)[O-] | COCC(C(=O)NCS)[N+](=O)[O-] | -14.1 | -14.4 |
| COCC(C(O)=NCS)=[N+]([O-])O | COCC(C(=O)NCS)[N+](=O)[O-] | -16.8 | -17.7 |
| COCC(C(=O)NCS)=[N+]([O-])O | COCC(C(=O)NCS)[N+](=O)[O-] | -5.3 | -6.0 |
| COCC(=C(O)NCS)[N+](=O)[O-] | COCC(C(=O)NCS)[N+](=O)[O-] | -7.5 | -8.4 |
| O=S(=O)(c1cnc[nH]1)c1ccnc2c1NCCC2 | O=S(=O)(c1c[nH]cn1)c1ccnc2c1NCCC2 | 0.5 | -0.3 |
| CSC1CCCCC1=CO | CSC1CCCCC1C=O | -6.8 | -7.7 |
| O=C1C=C([N+](=O)[O-])C=C(C(=O)O)C1 | O=C(O)c1cc(O)cc([N+](=O)[O-])c1 | -20.6 | -19.8 |
| C=CC1=CC=CNC1=CC | C=Cc1cccnc1CC | -20.5 | -20.1 |
| CC=c1cccnc1=CC | C=Cc1cccnc1CC | -20.9 | -20.4 |